# Heats of reaction (calculated, isolated molecules, 298.15 K, ±3 kJ/mol)

reaction: reaction enthalpy (kJ/mol)
CCC1CCC(=O)C(OC(C)=O)C1 + CN ⇌ CCC1CCC(=NC)C(OC(C)=O)C1 + O: -2
CCC1CCC(=O)C(OC(C)=O)C1 + ClCl ⇌ CCC1CCC(=O)C(OC(C)=O)C1Cl + Cl: -121
CCC1CCC(=O)C(OC(C)=O)C1 + ClCl ⇌ CCC1(Cl)CCC(=O)C(OC(C)=O)C1 + Cl: -138
CCC1CCC(=O)C(OC(C)=O)C1 + C#N ⇌ CCC1CCC(O)(C#N)C(OC(C)=O)C1: -60